Calculated tautomers (gas phase, 298.15 K, machine-learned potential, ±1.5 kJ/mol)

tautomer A,tautomer B,ΔH (A to B) (kJ/mol),ΔG (A to B) (kJ/mol)
NC(=O)CSCCO,NC(O)=CSCCO,87.6,85.7
NC(=O)CSCCO,N=C(O)CSCCO,57.5,54.7
CSC1NC1[N+](=O)[O-],CSC1NC1=[N+]([O-])O,132.0,128.7
CC=C=O,CC#CO,122.3,117.9